**Isomers, calculated (gas phase, 298.15 K)**

C8H13NO2 (±0.009 eV):

| isomer | enthalpy above the lowest of these (eV) |
| --- | --- |
| CC(=O)OC/N=C/CC1CC1 | 0.000 |
| CC(=O)OC/N=C\CC1CC1 | 0.111 |

C9H13NO2Si (±0.01 eV):

| isomer | enthalpy above the lowest of these (eV) |
| --- | --- |
| COc1ccc(C/C([SiH3])=N\O)cc1 | 0.024 |
| COc1ccc(C/C([SiH3])=N/O)cc1 | 0.000 |

C8H13NO2 (±0.009 eV):

| isomer | enthalpy above the lowest of these (eV) |
| --- | --- |
| C=CC/C=N/C(=O)CCCO | 0.000 |
| C=CC/C=N\C(=O)CCCO | 0.021 |

C5H9FN2O (±0.008 eV):

| isomer | enthalpy above the lowest of these (eV) |
| --- | --- |
| CC(=O)N[C@H]1N[C@H]1CF | 0.017 |
| CC(=O)N[C@H]1N[C@@H]1CF | 0.000 |

C11H16ClN (±0.02 eV):

| isomer | enthalpy above the lowest of these (eV) |
| --- | --- |
| CC(C)(C)C[C@H](Cl)c1ccncc1 | 0.092 |
| Cc1ccc(C[C@H](CN)CCl)cc1 | 0.015 |
| CN(C)C[C@H](Cl)Cc1ccccc1 | 0.540 |
| CC(C)(C)[C@H](Cl)Cc1ccncc1 | 0.000 |
| Cc1ccc(C[C@H](Cl)N(C)C)cc1 | 0.258 |

C8H9N3O4S (±0.03 eV):

| isomer | enthalpy above the lowest of these (eV) |
| --- | --- |
| O=C(O[C@H]1CSC[C@@H]1C(=O)O)c1ncn[nH]1 | 0.346 |
| CC(=O)[C@H](NO)S(=O)(=O)c1cccn1C#N | 4.225 |
| COC(=O)c1ccn(C(N)=O)c1/C(S)=N/O | 1.737 |
| COc1c[nH]cc1NS(=O)(=O)c1ccon1 | 3.931 |
| CS(=O)(=O)/C=C/c1nccc([N+](=O)[O-])c1N | 4.379 |
| NC(=O)Sc1cc(CCO)nc(C(=O)O)n1 | 0.000 |

C7H9F3O3S (±0.01 eV):

| isomer | enthalpy above the lowest of these (eV) |
| --- | --- |
| CS(=O)(=O)C/C=C/C(=O)CC(F)(F)F | 0.000 |
| CS(=O)(=O)C/C=C\C(=O)CC(F)(F)F | 0.009 |

C14H22ClN5OS (±0.014 eV):

| isomer | enthalpy above the lowest of these (eV) |
| --- | --- |
| CN(CCl)c1nc(C#C[C@H]2CCC[C@H]2N(C)COCN)ns1 | 0.116 |
| CN(CCl)c1nc(C#C[C@H]2CCC[C@@H]2N(C)COCN)ns1 | 0.000 |